# Reaction enthalpies from bond strengths (calculated, gas phase, 298.15 K, bond dissociation enthalpies in kcal/mol, ±0.6 kcal/mol)

COC(=O)CC(=O)CC(O)c1ccccc1 + ClCl (chlorine) → Cl (hydrogen chloride) + O=C(CC(=O)OCCl)CC(O)c1ccccc1; broken H-C in COC(=O)CC(=O)CC(O)c1ccccc1 99.3, Cl-Cl in ClCl (chlorine) 57.8; formed H-Cl in Cl (hydrogen chloride) 103.0, C-Cl in O=C(CC(=O)OCCl)CC(O)c1ccccc1 80.8; ΔH 157.1 - 183.8 = -26.7 kcal/mol

COCC(=O)CC(N)O + OO (hydrogen peroxide) → NC(O)CC(=O)O + COCO; broken C-C in COCC(=O)CC(N)O 80.4, O-O in OO (hydrogen peroxide) 50.1; formed C-O in NC(O)CC(=O)O 110.6, C-O in COCO 97.7; ΔH 130.5 - 208.3 = -77.8 kcal/mol